A distorted molecule: calculated positions (Å), displacements from the relaxed shape (Å), forces (eV/Å, ±0.009) and work on the way back, half of force times distance (eV); atoms in the order of the SMILES, hydrogens last

CC(=O)O/C=C/[C@H]1C[C@@H]1C(=O)O

C1: at (4.430, 0.921, -1.178); moved by (0.000, 0.000, 0.000); force (0.036, -0.005, -0.002); work (0.000)
C2: at (3.420, 0.020, -0.541); moved by (0.000, 0.000, 0.000); force (-0.008, 0.068, -0.017); work (0.000)
O3: at (3.615, -1.096, -0.147); moved by (0.000, 0.000, 0.000); force (-0.031, -0.013, 0.006); work (0.000)
O4: at (2.213, 0.648, -0.464); moved by (0.000, 0.000, 0.000); force (0.300, -0.155, -0.026); work (0.000)
C5: at (1.170, -0.070, 0.087); moved by (0.000, 0.000, 0.000); force (-1.668, 1.805, -0.162); work (0.000)
C6: at (-0.030, 0.589, 0.196); moved by (-0.011, 0.082, -0.025); force (1.617, -6.390, 1.762); work (0.293)
C7: at (-1.175, -0.203, 0.791); moved by (0.000, 0.000, 0.000); force (0.370, 1.164, -0.513); work (0.000)
C8: at (-2.230, 0.548, 1.531); moved by (0.000, 0.000, 0.000); force (-0.057, -0.075, 0.036); work (0.000)
C9: at (-2.540, 0.021, 0.153); moved by (0.000, 0.000, 0.000); force (-0.076, -0.043, 0.014); work (0.000)
C10: at (-3.418, -1.159, 0.068); moved by (0.000, 0.000, 0.000); force (0.022, 0.042, 0.041); work (0.000)
O11: at (-3.505, -2.023, 0.906); moved by (0.000, 0.000, 0.000); force (0.001, -0.006, -0.018); work (0.000)
O12: at (-4.128, -1.180, -1.078); moved by (0.000, 0.000, 0.000); force (-0.037, -0.053, -0.004); work (0.000)
H13: at (5.390, 0.417, -1.209); moved by (0.000, 0.000, 0.000); force (-0.012, 0.011, -0.007); work (0.000)
H14: at (4.508, 1.846, -0.611); moved by (0.000, 0.000, 0.000); force (-0.005, -0.003, 0.004); work (0.000)
H15: at (4.107, 1.176, -2.185); moved by (0.000, 0.000, 0.000); force (-0.001, -0.006, 0.003); work (0.000)
H16: at (1.408, -1.082, 0.375); moved by (0.000, 0.000, 0.000); force (-0.183, 0.024, 0.048); work (0.000)
H17: at (-0.152, 1.533, -0.099); moved by (0.000, 0.000, 0.000); force (-0.455, 3.530, -1.099); work (0.000)
H18: at (-1.004, -1.218, 1.121); moved by (0.000, 0.000, 0.000); force (0.204, 0.081, -0.085); work (0.000)
H19: at (-2.119, 1.617, 1.624); moved by (0.000, 0.000, 0.000); force (0.003, 0.002, 0.019); work (0.000)
H20: at (-2.714, 0.040, 2.350); moved by (0.000, 0.000, 0.000); force (-0.035, 0.007, 0.010); work (0.000)
H21: at (-2.598, 0.720, -0.667); moved by (0.000, 0.000, 0.000); force (-0.002, -0.019, -0.003); work (0.000)
H22: at (-4.661, -1.986, -1.046); moved by (0.000, 0.000, 0.000); force (0.018, 0.032, -0.006); work (0.000)

Sum of the work: 0.293 eV. Energy above the relaxed shape: 0.281 eV